Computed bond lengths and angles of NC[C@H]1CCN(CO)C(=O)C1 (gas phase, atoms numbered as in the SMILES, hydrogens last):

bond,length (Å)
N1-C2,1.461
C2-C3,1.520
C3-C4,1.520
C4-C5,1.515
C5-N6,1.460
N6-C7,1.450
C7-O8,1.404
N6-C9,1.364
C9=O10,1.226
C9-C11,1.510
C11-C3,1.523

angle,value (degrees)
N1-C2-C3,111.3
C2-C3-C4,112.6
C2-C3-C11,110.4
C4-C3-C11,108.4
C3-C4-C5,110.4
C4-C5-N6,112.0
C5-N6-C7,117.4
C5-N6-C9,123.3
C7-N6-C9,115.0
N6-C7-O8,113.0
N6-C9-O10,120.8
N6-C9-C11,117.8
O10-C9-C11,121.3
C9-C11-C3,114.4